## Computed bond lengths and angles (isolated molecules, atoms numbered as in the SMILES, hydrogens last)

### C=C[C@@H](C=O)C[C@@H](C=C)C1CC1

bond     length (Å)
C1=C2    1.332
C2-C3    1.495
C3-C4    1.510
C4=O5    1.206
C3-C6    1.540
C6-C7    1.532
C7-C8    1.499
C8=C9    1.332
C7-C10   1.512
C10-C11  1.501
C11-C12  1.506
C12-C10  1.498
C1-H13   1.080
C1-H14   1.083
C2-H15   1.084
C3-H16   1.095
C4-H17   1.107
C6-H18   1.095
C6-H19   1.093
C7-H20   1.094
C8-H21   1.087
C9-H22   1.082
C9-H23   1.080
C10-H24  1.084
C11-H25  1.081
C11-H26  1.079
C12-H27  1.079
C12-H28  1.080

angle        value (degrees)
C1-C2-C3     123.9
C2-C3-C4     112.2
C2-C3-C6     112.2
C4-C3-C6     107.3
C3-C4-O5     125.2
C3-C6-C7     113.5
C6-C7-C8     111.2
C6-C7-C10    110.1
C8-C7-C10    110.6
C7-C8-C9     124.8
C7-C10-C11   118.9
C7-C10-C12   119.2
C11-C10-C12  60.3
C10-C11-C12  59.8

### C=C[C@@H](C=O)C[C@@H](C=C)CC(C)=O

bond     length (Å)
C1=C2    1.332
C2-C3    1.504
C3-C4    1.515
C4=O5    1.206
C3-C6    1.522
C6-C7    1.531
C7-C8    1.499
C8=C9    1.332
C7-C10   1.525
C10-C11  1.516
C11-C12  1.507
C11=O13  1.211
C1-H14   1.080
C1-H15   1.083
C2-H16   1.086
C3-H17   1.097
C4-H18   1.105
C6-H19   1.091
C6-H20   1.093
C7-H21   1.092
C8-H22   1.087
C9-H23   1.081
C9-H24   1.083
C10-H25  1.095
C10-H26  1.094
C12-H27  1.091
C12-H28  1.090
C12-H29  1.085

angle        value (degrees)
C1-C2-C3     124.3
C2-C3-C4     108.5
C2-C3-C6     112.4
C4-C3-C6     111.7
C3-C4-O5     124.7
C3-C6-C7     112.6
C6-C7-C8     110.7
C6-C7-C10    110.2
C8-C7-C10    110.4
C7-C8-C9     124.5
C7-C10-C11   113.8
C10-C11-C12  116.1
C10-C11-O13  122.1
C12-C11-O13  121.8

### C=C[C@@H](C=O)C[C@@H](C=C)CCl

bond      length (Å)
C1=C2     1.332
C2-C3     1.503
C3-C4     1.516
C4=O5     1.206
C3-C6     1.523
C6-C7     1.529
C7-C8     1.501
C8=C9     1.332
C7-C10    1.523
C10-Cl11  1.788
C1-H12    1.080
C1-H13    1.082
C2-H14    1.086
C3-H15    1.096
C4-H16    1.105
C6-H17    1.093
C6-H18    1.090
C7-H19    1.093
C8-H20    1.087
C9-H21    1.081
C9-H22    1.082
C10-H23   1.086
C10-H24   1.088

angle        value (degrees)
C1-C2-C3     124.5
C2-C3-C4     108.4
C2-C3-C6     112.6
C4-C3-C6     111.7
C3-C4-O5     124.7
C3-C6-C7     112.4
C6-C7-C8     110.8
C6-C7-C10    111.6
C8-C7-C10    108.2
C7-C8-C9     124.5
C7-C10-Cl11  112.1